## Bond strengths (computed, gas phase, 298.15 K, some bonds left out, ±2 kJ/mol)

### CC(CO)N(Cc1nscc1N)c1ccc2nscc2c1C(=O)O

| bond | radicals formed | bond dissociation enthalpy (kJ/mol) |
| --- | --- | --- |
| C-C | methyl radical, [CH3] + Nc1csnc1CN([CH]CO)c1ccc2nscc2c1C(=O)O | 366.4 |
| C-C | C[CH]N(Cc1nscc1N)c1ccc2nscc2c1C(=O)O + [CH2]O | 339.2 |
| C-O | [CH2]C(C)N(Cc1nscc1N)c1ccc2nscc2c1C(=O)O + hydroxyl radical, [OH] | 392.9 |
| C-N | C[CH]CO + Nc1csnc1C[N]c1ccc2nscc2c1C(=O)O | 303.0 |
| C-N | CC(CO)[N]c1ccc2nscc2c1C(=O)O + [CH2]c1nscc1N | 231.9 |
| C-C | [CH2]N(c1ccc2nscc2c1C(=O)O)C(C)CO + Nc1[c]nsc1 | 422.8 |
| C-N | CC(CO)N(Cc1[c]csn1)c1ccc2nscc2c1C(=O)O + amino radical, [NH2] | 447.9 |
| C-N | CC(CO)[N]Cc1nscc1N + O=C(O)c1[c]ccc2nscc12 | 391.2 |
| C-C | CC(CO)N(Cc1nscc1N)c1[c]c2csnc2cc1 + O=[C]O | 437.2 |
| C-O | CC(CO)N(Cc1nscc1N)c1ccc2nscc2c1[C]=O + hydroxyl radical, [OH] | 456.4 |
| C-H | [CH2]C(CO)N(Cc1nscc1N)c1ccc2nscc2c1C(=O)O + hydrogen atom, [H] | 428.9 |
| C-H | C[C](CO)N(Cc1nscc1N)c1ccc2nscc2c1C(=O)O + hydrogen atom, [H] | 392.5 |
| C-H | CC([CH]O)N(Cc1nscc1N)c1ccc2nscc2c1C(=O)O + hydrogen atom, [H] | 396.5 |
| O-H | CC(C[O])N(Cc1nscc1N)c1ccc2nscc2c1C(=O)O + hydrogen atom, [H] | 444.7 |
| C-H | CC(CO)N([CH]c1nscc1N)c1ccc2nscc2c1C(=O)O + hydrogen atom, [H] | 374.0 |
| C-H | CC(CO)N(Cc1ns[c]c1N)c1ccc2nscc2c1C(=O)O + hydrogen atom, [H] | 493.3 |
| N-H | CC(CO)N(Cc1nscc1[NH])c1ccc2nscc2c1C(=O)O + hydrogen atom, [H] | 384.9 |
| C-H | CC(CO)N(Cc1nscc1N)c1[c]cc2nscc2c1C(=O)O + hydrogen atom, [H] | 468.7 |
| C-H | CC(CO)N(Cc1nscc1N)c1c[c]c2nscc2c1C(=O)O + hydrogen atom, [H] | 479.0 |
| C-H | CC(CO)N(Cc1nscc1N)c1ccc2ns[c]c2c1C(=O)O + hydrogen atom, [H] | 493.2 |
| O-H | CC(CO)N(Cc1nscc1N)c1ccc2nscc2c1C([O])=O + hydrogen atom, [H] | 409.4 |

### CC(CO)Oc1nc(NO)cnc1Br

| bond | radicals formed | bond dissociation enthalpy (kJ/mol) |
| --- | --- | --- |
| C-C | methyl radical, [CH3] + OC[CH]Oc1nc(NO)cnc1Br | 381.1 |
| C-C | C[CH]Oc1nc(NO)cnc1Br + [CH2]O | 364.0 |
| C-O | [CH2]C(C)Oc1nc(NO)cnc1Br + hydroxyl radical, [OH] | 403.7 |
| C-O | C[CH]CO + [O]c1nc(NO)cnc1Br | 298.0 |
| C-O | CC([O])CO + ONc1cnc(Br)[c]n1 | 442.1 |
| C-N | CC(CO)Oc1n[c]cnc1Br + [NH]O | 356.6 |
| N-O | CC(CO)Oc1nc([NH])cnc1Br + hydroxyl radical, [OH] | 210.6 |
| C-Br | CC(CO)Oc1[c]ncc(NO)n1 + bromine atom, [Br] | 325.5 |
| C-H | [CH2]C(CO)Oc1nc(NO)cnc1Br + hydrogen atom, [H] | 430.2 |
| C-H | C[C](CO)Oc1nc(NO)cnc1Br + hydrogen atom, [H] | 416.5 |
| C-H | CC([CH]O)Oc1nc(NO)cnc1Br + hydrogen atom, [H] | 391.1 |
| O-H | CC(C[O])Oc1nc(NO)cnc1Br + hydrogen atom, [H] | 447.5 |
| N-H | CC(CO)Oc1nc([N]O)cnc1Br + hydrogen atom, [H] | 322.7 |
| O-H | CC(CO)Oc1nc(N[O])cnc1Br + hydrogen atom, [H] | 308.0 |
| C-H | CC(CO)Oc1nc(NO)[c]nc1Br + hydrogen atom, [H] | 463.3 |

### CC(CO)c1cnno1

| bond | radicals formed | bond dissociation enthalpy (kJ/mol) |
| --- | --- | --- |
| C-C | methyl radical, [CH3] + OC[CH]c1cnno1 | 331.3 |
| C-C | C[CH]c1cnno1 + [CH2]O | 308.4 |
| C-O | [CH2]C(C)c1cnno1 + hydroxyl radical, [OH] | 400.3 |
| C-H | [CH2]C(CO)c1cnno1 + hydrogen atom, [H] | 428.9 |
| C-H | C[C](CO)c1cnno1 + hydrogen atom, [H] | 363.9 |
| C-H | CC([CH]O)c1cnno1 + hydrogen atom, [H] | 400.5 |
| O-H | CC(C[O])c1cnno1 + hydrogen atom, [H] | 442.0 |
| C-H | CC(CO)c1[c]nno1 + hydrogen atom, [H] | 510.8 |

### CC(CO)n1cccn1

| bond | radicals formed | bond dissociation enthalpy (kJ/mol) |
| --- | --- | --- |
| C-C | methyl radical, [CH3] + OC[CH]n1cccn1 | 355.2 |
| C-C | C[CH]n1cccn1 + [CH2]O | 346.0 |
| C-O | [CH2]C(C)n1cccn1 + hydroxyl radical, [OH] | 408.8 |
| C-N | C[CH]CO + C1=C[N]N=C1 | 415.2 |
| C-H | [CH2]C(CO)n1cccn1 + hydrogen atom, [H] | 429.7 |
| C-H | C[C](CO)n1cccn1 + hydrogen atom, [H] | 389.0 |
| C-H | CC([CH]O)n1cccn1 + hydrogen atom, [H] | 396.5 |
| O-H | CC(C[O])n1cccn1 + hydrogen atom, [H] | 449.7 |
| C-H | CC(CO)n1[c]ccn1 + hydrogen atom, [H] | 500.8 |
| C-H | CC(CO)n1c[c]cn1 + hydrogen atom, [H] | 505.5 |
| C-H | CC(CO)n1cc[c]n1 + hydrogen atom, [H] | 492.5 |

### CC(COC(F)(F)F)c1ccsc1

| bond | radicals formed | bond dissociation enthalpy (kJ/mol) |
| --- | --- | --- |
| C-C | methyl radical, [CH3] + FC(F)(F)OC[CH]c1ccsc1 | 334.0 |
| C-C | C[CH]c1ccsc1 + [CH2]OC(F)(F)F | 329.2 |
| C-O | [CH2]C(C)c1ccsc1 + [O]C(F)(F)F | 418.1 |
| C-O | CC(C[O])c1ccsc1 + F[C](F)F | 439.0 |
| C-F | CC(CO[C](F)F)c1ccsc1 + fluorine atom, [F] | 536.7 |
| C-C | C[CH]COC(F)(F)F + [c]1ccsc1 | 439.4 |
| C-H | [CH2]C(COC(F)(F)F)c1ccsc1 + hydrogen atom, [H] | 427.4 |
| C-H | C[C](COC(F)(F)F)c1ccsc1 + hydrogen atom, [H] | 368.4 |
| C-H | CC([CH]OC(F)(F)F)c1ccsc1 + hydrogen atom, [H] | 417.7 |
| C-H | CC(COC(F)(F)F)c1[c]csc1 + hydrogen atom, [H] | 481.5 |
| C-H | CC(COC(F)(F)F)c1c[c]sc1 + hydrogen atom, [H] | 492.8 |
| C-H | CC(COC(F)(F)F)c1[c]scc1 + hydrogen atom, [H] | 492.3 |

### CC(CP(C)C)c1cc(Oc2cc[nH]c2)c([N+](=O)[O-])c(Cl)c1O

| bond | radicals formed | bond dissociation enthalpy (kJ/mol) |
| --- | --- | --- |
| C-C | methyl radical, [CH3] + CP(C)C[CH]c1cc(Oc2cc[nH]c2)c([N+](=O)[O-])c(Cl)c1O | 311.9 |
| C-C | C[CH]c1cc(Oc2cc[nH]c2)c([N+](=O)[O-])c(Cl)c1O + [CH2]P(C)C | 297.8 |
| C-P | [CH2]C(C)c1cc(Oc2cc[nH]c2)c([N+](=O)[O-])c(Cl)c1O + C[P]C | 307.6 |
| C-P | C[P]CC(C)c1cc(Oc2cc[nH]c2)c([N+](=O)[O-])c(Cl)c1O + methyl radical, [CH3] | 313.9 |
| C-C | C[CH]CP(C)C + O=[N+]([O-])c1c(Oc2cc[nH]c2)c[c]c(O)c1Cl | 432.2 |
| C-O | CC(CP(C)C)c1c[c]c([N+](=O)[O-])c(Cl)c1O + [O]c1cc[nH]c1 | 310.7 |
| C-O | CC(CP(C)C)c1cc([O])c([N+](=O)[O-])c(Cl)c1O + [c]1cc[nH]c1 | 342.1 |
| C-Cl | CC(CP(C)C)c1cc(Oc2cc[nH]c2)c([N+](=O)[O-])[c]c1O + chlorine atom, [Cl] | 407.6 |
| C-O | CC(CP(C)C)c1[c]c(Cl)c([N+](=O)[O-])c(Oc2cc[nH]c2)c1 + hydroxyl radical, [OH] | 470.4 |
| C-H | [CH2]C(CP(C)C)c1cc(Oc2cc[nH]c2)c([N+](=O)[O-])c(Cl)c1O + hydrogen atom, [H] | 426.7 |
| C-H | C[C](CP(C)C)c1cc(Oc2cc[nH]c2)c([N+](=O)[O-])c(Cl)c1O + hydrogen atom, [H] | 366.8 |
| C-H | CC([CH]P(C)C)c1cc(Oc2cc[nH]c2)c([N+](=O)[O-])c(Cl)c1O + hydrogen atom, [H] | 402.1 |
| C-H | [CH2]P(C)CC(C)c1cc(Oc2cc[nH]c2)c([N+](=O)[O-])c(Cl)c1O + hydrogen atom, [H] | 407.0 |
| C-H | CC(CP(C)C)c1[c]c(Oc2cc[nH]c2)c([N+](=O)[O-])c(Cl)c1O + hydrogen atom, [H] | 477.0 |
| C-H | CC(CP(C)C)c1cc(Oc2[c]c[nH]c2)c([N+](=O)[O-])c(Cl)c1O + hydrogen atom, [H] | 506.6 |
| C-H | CC(CP(C)C)c1cc(Oc2c[c][nH]c2)c([N+](=O)[O-])c(Cl)c1O + hydrogen atom, [H] | 501.6 |
| N-H | CC(CP(C)C)c1cc(OC2=C[N]C=C2)c([N+](=O)[O-])c(Cl)c1O + hydrogen atom, [H] | 383.7 |
| C-H | CC(CP(C)C)c1cc(Oc2[c][nH]cc2)c([N+](=O)[O-])c(Cl)c1O + hydrogen atom, [H] | 509.2 |
| O-H | CC(CP(C)C)c1cc(Oc2cc[nH]c2)c([N+](=O)[O-])c(Cl)c1[O] + hydrogen atom, [H] | 351.3 |

### CC(CP(C)C)c1scc(P(C)C)c1C(N)(B(O)OC=O)[N+](=O)[O-]

| bond | radicals formed | bond dissociation enthalpy (kJ/mol) |
| --- | --- | --- |
| C-C | methyl radical, [CH3] + CP(C)C[CH]c1scc(P(C)C)c1C(N)(B(O)OC=O)[N+](=O)[O-] | 310.1 |
| C-C | C[CH]c1scc(P(C)C)c1C(N)(B(O)OC=O)[N+](=O)[O-] + [CH2]P(C)C | 300.3 |
| C-P | [CH2]C(C)c1scc(P(C)C)c1C(N)(B(O)OC=O)[N+](=O)[O-] + C[P]C | 322.1 |
| C-P | C[P]CC(C)c1scc(P(C)C)c1C(N)(B(O)OC=O)[N+](=O)[O-] + methyl radical, [CH3] | 316.7 |
| C-C | C[CH]CP(C)C + CP(C)c1cs[c]c1C(N)(B(O)OC=O)[N+](=O)[O-] | 440.6 |
| C-P | CC(CP(C)C)c1sc[c]c1C(N)(B(O)OC=O)[N+](=O)[O-] + C[P]C | 359.1 |
| C-P | C[P]c1csc(C(C)CP(C)C)c1C(N)(B(O)OC=O)[N+](=O)[O-] + methyl radical, [CH3] | 298.2 |
| C-C | CC(CP(C)C)c1[c]c(P(C)C)cs1 + N[C](B(O)OC=O)[N+](=O)[O-] | 329.8 |
| C-N | CC(CP(C)C)c1scc(P(C)C)c1[C](B(O)OC=O)[N+](=O)[O-] + amino radical, [NH2] | 316.4 |
| C-B | CC(CP(C)C)c1scc(P(C)C)c1[C](N)[N+](=O)[O-] + O=CO[B]O | 341.7 |
| C-H | [CH2]C(CP(C)C)c1scc(P(C)C)c1C(N)(B(O)OC=O)[N+](=O)[O-] + hydrogen atom, [H] | 423.9 |
| C-H | C[C](CP(C)C)c1scc(P(C)C)c1C(N)(B(O)OC=O)[N+](=O)[O-] + hydrogen atom, [H] | 372.8 |
| C-H | CC([CH]P(C)C)c1scc(P(C)C)c1C(N)(B(O)OC=O)[N+](=O)[O-] + hydrogen atom, [H] | 403.0 |
| C-H | [CH2]P(C)CC(C)c1scc(P(C)C)c1C(N)(B(O)OC=O)[N+](=O)[O-] + hydrogen atom, [H] | 406.1 |
| C-H | CC(CP(C)C)c1s[c]c(P(C)C)c1C(N)(B(O)OC=O)[N+](=O)[O-] + hydrogen atom, [H] | 485.0 |
| C-H | [CH2]P(C)c1csc(C(C)CP(C)C)c1C(N)(B(O)OC=O)[N+](=O)[O-] + hydrogen atom, [H] | 406.8 |
| N-H | CC(CP(C)C)c1scc(P(C)C)c1C([NH])(B(O)OC=O)[N+](=O)[O-] + hydrogen atom, [H] | 437.1 |
| O-H | CC(CP(C)C)c1scc(P(C)C)c1C(N)(B([O])OC=O)[N+](=O)[O-] + hydrogen atom, [H] | 492.3 |
| C-H | CC(CP(C)C)c1scc(P(C)C)c1C(N)(B(O)O[C]=O)[N+](=O)[O-] + hydrogen atom, [H] | 418.2 |